Calculated isomers (isolated molecules, 298.15 K)

C6H12BO2P (±0.009 eV):

| isomer | ΔH relative to the lowest isomer listed (eV) |
| --- | --- |
| C=C(/C=C/B(O)O)P(C)C | 0.000 |
| C=C(/C=C\B(O)O)P(C)C | 0.072 |

C11H7N3 (±0.03 eV):

| isomer | ΔH relative to the lowest isomer listed (eV) |
| --- | --- |
| c1cc2c(ccc3cncnc32)cn1 | 0.000 |
| c1ccc2c(c1)ncc1ncncc12 | 0.071 |
| c1cc2c(cn1)ncc1ccncc12 | 0.225 |
| c1ccc2nc3cncnc3cc2c1 | 0.230 |
| c1cnc2cc3nnccc3cc2c1 | 1.297 |
| C(#Cc1nccnn1)c1ccccc1 | 3.264 |

C5H6ClN3O (±0.02 eV):

| isomer | ΔH relative to the lowest isomer listed (eV) |
| --- | --- |
| O=C(CCl)Nc1ncc[nH]1 | 0.000 |
| Cc1nncc([C@@H](O)Cl)n1 | 1.639 |

C6H6N4O3S (±0.01 eV):

| isomer | ΔH relative to the lowest isomer listed (eV) |
| --- | --- |
| N#C[C@@H]1Cc2nnoc2[C@H]1S(N)(=O)=O | 0.000 |
| N#C[C@@H]1Cc2nnoc2[C@@H]1S(N)(=O)=O | 0.049 |